Electron affinities of radicals, computed (gas phase, 298.15 K, machine-learned potential, ±2 kJ/mol)

radical: anion; electron affinity (kJ/mol)
[NH]Nc1cccc(Br)c1: [NH-]Nc1cccc(Br)c1; 83.4
N[N]c1cccc(Br)c1: N[N-]c1cccc(Br)c1; 147.3
[NH]CC1CC(C(F)(F)F)C(=O)O1: [NH-]CC1CC(C(F)(F)F)C(=O)O1; 168.3
CC(=O)O[CH]C(=O)NCB(O)O: CC(=O)O[CH-]C(=O)NCB(O)O; 186.2
[CH2]S(=O)(=O)OC: [CH2-]S(=O)(=O)OC; 232.1
Cc1ccc(-c2cccc([S])c2)cc1: Cc1ccc(-c2cccc([S-])c2)cc1; 235.9
NCC1C[C](C(F)(F)F)C(=O)O1: NCC1C[C-](C(F)(F)F)C(=O)O1; 264.4
[CH2]C(=O)OCC(=O)NCB(O)O: [CH2-]C(=O)OCC(=O)NCB(O)O; 272.8
CC(=O)OCC(=O)NCB([O])O: CC(=O)OCC(=O)NCB([O-])O; 299.6
CC(=O)OCC(=O)[N]CB(O)O: CC(=O)OCC(=O)[N-]CB(O)O; 309.3